Relaxed molecules: calculated positions (Å); atoms in no particular order

26
C9H11NO3SSi
C -0.456 -1.285 -0.474
H 1.314 -1.005 -1.656
O 3.345 -2.788 2.254
C 1.243 -2.265 1.466
H -1.209 -1.205 -2.486
C 0.919 -1.353 -0.712
C 1.779 -1.843 0.259
Si 0.135 3.607 0.024
H -0.376 3.826 1.391
H 0.965 2.392 0.000
H -2.416 -0.856 -1.232
N 2.147 -2.784 2.500
H -1.044 3.411 -2.175
C -0.114 -2.210 1.734
C -1.376 -0.718 -1.526
H -2.023 -1.650 0.945
O -0.153 1.159 -2.384
O 1.649 -3.181 3.542
C -0.960 -1.710 0.753
H -0.486 -2.546 2.689
H -2.088 4.164 -0.958
C -1.338 3.391 -1.126
S -2.160 1.815 -0.814
H 0.931 4.777 -0.394
H 2.843 -1.901 0.097
C -1.073 0.757 -1.715

Bonds of each atom but hydrogen, with their lengths:
C1: C6 1.397, C15 1.508, C19 1.393
O3: N12 1.223
C4: C7 1.386, N12 1.468, C14 1.384
C6: C1 1.397, H2 1.081, C7 1.387
C7: C4 1.386, C6 1.387, H25 1.078
Si8: H9 1.476, H10 1.472, C22 1.881, H24 1.476
N12: O3 1.223, C4 1.468, O18 1.221
C14: C4 1.384, C19 1.389, H20 1.079
C15: C1 1.508, H5 1.089, H11 1.090, C26 1.518
O17: C26 1.206
O18: N12 1.221
C19: C1 1.393, C14 1.389, H16 1.082
C22: Si8 1.881, H13 1.090, H21 1.090, S23 1.805
S23: C22 1.805, C26 1.764
C26: C15 1.518, O17 1.206, S23 1.764

Double bonds: N12=O18, O17=C26
Aromatic bonds: C1:C6, C1:C19, C4:C7, C4:C14, C6:C7, C14:C19

SMILES: O=C(Cc1ccc([N+](=O)[O-])cc1)SC[SiH3]

Atoms in the order of the SMILES: O17, C26, C15, C1, C19, C14, C4, N12, O18, O3, C7, C6, S23, C22, Si8

6
C2HNO2
H 0.447 2.494 0.418
N -0.192 -1.062 -0.178
C 0.058 0.297 0.047
C 0.265 1.463 0.244
O -1.234 -1.511 0.275
O 0.655 -1.680 -0.806

Bonds of each atom but hydrogen, with their lengths:
N2: C3 1.400, O5 1.222, O6 1.222
C3: N2 1.400, C4 1.201
C4: H1 1.061, C3 1.201
O5: N2 1.222
O6: N2 1.222

Double bond: N2=O5
Triple bond: C3#C4

SMILES: C#C[N+](=O)[O-]

Atoms in the order of the SMILES: C4, C3, N2, O5, O6

26
C9H12N2O3
H 2.804 -0.968 0.286
H 1.607 -1.573 1.401
H -0.148 1.130 -2.135
N -0.709 1.992 -0.343
C 2.056 -0.652 1.020
H 4.568 -1.064 2.174
C 3.813 -0.716 2.878
C -0.619 0.810 -1.201
C -3.861 -0.897 -1.845
C 0.333 -0.234 -0.614
H 3.372 -1.598 3.342
C -2.520 -1.016 -1.352
C 2.753 0.066 2.155
O 0.432 -1.358 -1.082
N 1.067 0.197 0.426
C -1.944 0.201 -1.523
H -2.032 -1.888 -0.958
H 0.987 1.156 0.732
H -4.801 0.929 -2.722
O 2.463 1.204 2.450
H 4.274 -0.093 3.637
H -1.072 2.769 -0.878
H -1.378 1.821 0.399
O -2.835 1.068 -2.092
C -3.993 0.378 -2.280
H -4.618 -1.660 -1.872

Bonds of each atom but hydrogen, with their lengths:
N4: C8 1.463, H22 1.011, H23 1.014
C5: H1 1.095, H2 1.093, C13 1.513, N15 1.432
C7: H6 1.089, H11 1.090, C13 1.503, H21 1.085
C8: H3 1.094, N4 1.463, C10 1.530, C16 1.493
C9: C12 1.434, C25 1.354, H26 1.075
C10: C8 1.530, O14 1.222, N15 1.344
C12: C9 1.434, C16 1.357, H17 1.074
C13: C5 1.513, C7 1.503, O20 1.211
O14: C10 1.222
N15: C5 1.432, C10 1.344, H18 1.010
C16: C8 1.493, C12 1.357, O24 1.367
O20: C13 1.211
O24: C16 1.367, C25 1.361
C25: C9 1.354, H19 1.073, O24 1.361

Double bonds: C10=O14, C13=O20
Aromatic bonds: C9:C12, C9:C25, C12:C16, C16:O24, O24:C25

C8 [C@H]: H3, N4, C16 anticlockwise seen from C10

SMILES: CC(=O)CNC(=O)[C@H](N)c1ccco1

Atoms in the order of the SMILES: C7, C13, O20, C5, N15, C10, O14, C8, N4, C16, C12, C9, C25, O24

30
C10H12N4O4
O 0.707 -5.581 -1.107
N 0.249 1.466 -2.052
H 0.599 3.403 2.151
C 1.652 -1.602 -1.266
H -0.225 2.967 -0.614
C 0.135 -3.373 -0.781
C -1.503 2.982 2.245
O 1.064 0.983 1.435
O -2.451 3.719 2.429
H -0.670 1.053 -2.155
H -1.277 -0.408 -0.049
N -0.167 -4.810 -0.742
C -0.540 -1.122 -0.396
H 2.039 0.958 -1.131
H -0.586 1.177 2.591
H -1.785 -2.842 -0.005
H 2.621 -1.263 -1.609
H -0.438 4.475 1.182
C 1.378 -2.964 -1.231
O -1.274 -5.143 -0.349
N 0.024 2.651 0.310
H 0.731 1.314 -2.927
C -0.835 -2.475 -0.359
H -2.202 1.360 3.239
C 0.701 -0.674 -0.856
C 0.972 0.809 -0.958
C 0.688 1.488 0.383
H 2.103 -3.700 -1.541
N -1.444 1.701 2.678
C -0.264 3.448 1.485

Bonds of each atom but hydrogen, with their lengths:
O1: N12 1.221
N2: H10 1.013, H22 1.010, C26 1.467
C4: H17 1.082, C19 1.390, C25 1.391
C6: N12 1.469, C19 1.384, C23 1.388
C7: O9 1.215, N29 1.353, C30 1.526
O8: C27 1.226
O9: C7 1.215
N12: O1 1.221, C6 1.469, O20 1.221
C13: H11 1.083, C23 1.385, C25 1.397
C19: C4 1.390, C6 1.384, H28 1.079
O20: N12 1.221
N21: H5 1.008, C27 1.341, C30 1.449
C23: C6 1.388, C13 1.385, H16 1.078
C25: C4 1.391, C13 1.397, C26 1.511
C26: N2 1.467, H14 1.091, C25 1.511, C27 1.530
C27: O8 1.226, N21 1.341, C26 1.530
N29: C7 1.353, H15 1.009, H24 1.003
C30: H3 1.091, C7 1.526, H18 1.085, N21 1.449

Double bonds: O1=N12, C7=O9, O8=C27
Aromatic bonds: C4:C19, C4:C25, C6:C19, C6:C23, C13:C23, C13:C25

C26 [C@H]: H14, N2, C25 anticlockwise seen from C27

SMILES: NC(=O)CNC(=O)[C@H](N)c1ccc([N+](=O)[O-])cc1

Atoms in the order of the SMILES: N29, C7, O9, C30, N21, C27, O8, C26, N2, C25, C4, C19, C6, N12, O1, O20, C23, C13

31
C12H16O2S
C -0.931 -0.753 2.745
H 0.107 1.479 -2.911
C 0.811 -2.892 -3.828
S 0.158 -2.186 -2.413
H 1.563 0.767 -0.998
H -2.004 0.351 -2.955
H 1.541 -2.196 -5.736
C 0.787 0.611 3.943
H 0.939 -3.960 -3.888
H -0.243 -1.594 2.651
H -0.639 2.697 2.857
C 0.271 -0.603 -3.082
C -0.191 0.604 -2.320
C 1.114 -1.956 -4.775
C -1.162 1.741 2.860
O -1.597 0.605 -2.124
H -1.651 -0.806 1.930
C 0.481 0.692 -0.987
H -1.718 1.661 3.795
H 0.960 0.252 -4.934
C -0.171 0.577 2.760
C -0.156 0.658 0.185
C 0.617 0.714 1.458
H -1.478 -0.866 3.682
H 1.343 1.547 3.970
H 1.510 -0.201 3.883
O 1.824 0.860 1.454
C 0.801 -0.638 -4.344
H 0.224 0.510 4.871
H -1.880 1.739 2.042
H -1.232 0.579 0.210

Bonds of each atom but hydrogen, with their lengths:
C1: H10 1.091, H17 1.089, C21 1.532, H24 1.091
C3: S4 1.711, H9 1.077, C14 1.366
S4: C3 1.711, C12 1.722
C8: C21 1.523, H25 1.089, H26 1.089, H29 1.090
C12: S4 1.722, C13 1.500, C28 1.369
C13: H2 1.097, C12 1.500, O16 1.420, C18 1.495
C14: C3 1.366, H7 1.079, C28 1.422
C15: H11 1.090, H19 1.091, C21 1.532, H30 1.088
O16: H6 0.960, C13 1.420
C18: H5 1.085, C13 1.495, C22 1.334
C21: C1 1.532, C8 1.523, C15 1.532, C23 1.528
C22: C18 1.334, C23 1.490, H31 1.079
C23: C21 1.528, C22 1.490, O27 1.216
O27: C23 1.216
C28: C12 1.369, C14 1.422, H20 1.080

Double bonds: C18=C22, C23=O27
Aromatic bonds: C3:S4, C3:C14, S4:C12, C12:C28, C14:C28

C13 [C@H]: H2, O16, C12 anticlockwise seen from C18
C22=C18 E: C23 and C13 on opposite sides

SMILES: CC(C)(C)C(=O)/C=C/[C@H](O)c1cccs1

Atoms in the order of the SMILES: C1, C21, C15, C8, C23, O27, C22, C18, C13, O16, C12, C28, C14, C3, S4

19
C4H10BFO3
C -0.985 -0.103 0.466
H -1.350 -1.129 0.389
H -1.771 1.846 0.929
H 1.057 -0.325 -2.300
C -2.126 0.812 0.875
H 2.990 -2.041 -1.022
O 2.234 0.671 0.416
F -1.349 0.234 -1.838
C 0.798 -0.575 -1.266
B 2.104 -0.412 -0.399
H -0.207 -0.078 1.233
H 3.083 0.681 0.863
O -2.715 0.417 2.104
H -2.051 0.489 2.791
C -0.358 0.304 -0.848
O 3.144 -1.298 -0.440
H -0.044 1.349 -0.810
H 0.468 -1.617 -1.282
H -2.921 0.772 0.137

Bonds of each atom but hydrogen, with their lengths:
C1: H2 1.092, C5 1.519, H11 1.093, C15 1.512
C5: C1 1.519, H3 1.095, O13 1.419, H19 1.085
O7: B10 1.362, H12 0.960
F8: C15 1.403
C9: H4 1.095, B10 1.576, C15 1.511, H18 1.093
B10: O7 1.362, C9 1.576, O16 1.367
O13: C5 1.419, H14 0.958
C15: C1 1.512, F8 1.403, C9 1.511, H17 1.092
O16: H6 0.956, B10 1.367

C15 [C@H]: H17, F8, C9 anticlockwise seen from C1

SMILES: OCC[C@H](F)CB(O)O

Atoms in the order of the SMILES: O13, C5, C1, C15, F8, C9, B10, O16, O7